## Tautomeric equilibria (calculated, isolated molecules, 298.15 K, ±3 kJ/mol)

tautomer A: tautomer B | ΔH (A to B) (kJ/mol) | ΔG (A to B) (kJ/mol)
- CN(C)N1CC(Cc2ccccc2)CC1=O: CN(C)N1CC(Cc2ccccc2)C=C1O | 94 | 95